**Reaction enthalpies from bond strengths, computed (gas phase, 298.15 K, bond dissociation enthalpies in kcal/mol, machine-learned potential, ±0.5 kcal/mol)**

COc1ccc(S(C)(=O)=O)[nH]1 + hydrogen chloride (Cl) -> COc1ccc(S(=O)(=O)CCl)[nH]1 + hydrogen ([H][H]); broken C-H in COc1ccc(S(C)(=O)=O)[nH]1 103.0, Cl-H in hydrogen chloride (Cl) 103.0; formed C-Cl in COc1ccc(S(=O)(=O)CCl)[nH]1 81.6, H-H in hydrogen ([H][H]) 104.1; ΔH 206.0 - 185.7 = 20.3 kcal/mol

CSc1cc(C)[nH]n1 + water (O) -> CSc1cc(CO)[nH]n1 + hydrogen ([H][H]); broken C-H in CSc1cc(C)[nH]n1 90.0, O-H in water (O) 118.6; formed C-O in CSc1cc(CO)[nH]n1 81.5, H-H in hydrogen ([H][H]) 104.1; ΔH 208.6 - 185.6 = 23.0 kcal/mol